## Conformers, calculated (gas phase, atoms numbered as in the SMILES, hydrogens last, ±0.4 kJ/mol)

### CS[C@]1(/N=C/[C@]23CCCN[C@@H]2CCCCO3)CCc2cscc2N1

{"conformer": "1", "shape": "C1-S2-C3-N4 172°; S2-C3-N4-C5 104°; N4-C5-C6-C7 93°; C5 on C6 axial; O16 on C6 equatorial; C12 on C11 equatorial", "relative_energy_kj_per_mol": 0.00}
{"conformer": "2", "shape": "C1-S2-C3-N4 46°; S2-C3-N4-C5 117°; N4-C5-C6-C7 -70°; C5 on C6 axial; O16 on C6 equatorial; C12 on C11 equatorial", "relative_energy_kj_per_mol": 12.56}
{"conformer": "3", "shape": "C1-S2-C3-N4 -66°; S2-C3-N4-C5 -14°; N4-C5-C6-C7 -65°; C5 on C6 axial; O16 on C6 equatorial; C12 on C11 equatorial", "relative_energy_kj_per_mol": 18.46}
{"conformer": "4", "shape": "C1-S2-C3-N4 -65°; S2-C3-N4-C5 -106°; N4-C5-C6-C7 -79°; C5 on C6 axial; O16 on C6 equatorial; C12 on C11 equatorial", "relative_energy_kj_per_mol": 20.76}
{"conformer": "5", "shape": "C1-S2-C3-N4 -70°; S2-C3-N4-C5 -28°; N4-C5-C6-C7 115°; C5 on C6 axial; O16 on C6 equatorial; C12 on C11 equatorial", "relative_energy_kj_per_mol": 24.53}

### CS[C@]1(NC(=O)CS)CN([C@H](N)S(N)(=O)=O)C[C@H]1OB(O)O

{"conformer": "1", "shape": "C1-S2-C3-N4 175°; S2-C3-N4-C5 -70°; C3-N4-C5-O6 -5°; N4-C5-C7-S8 -175°; C5-C7-S8-H29 -6°; hydrogen bond N4-H···O19 2.11 Å", "relative_energy_kj_per_mol": 0.00}
{"conformer": "2", "shape": "C1-S2-C3-N4 -58°; S2-C3-N4-C5 -77°; C3-N4-C5-O6 11°; N4-C5-C7-S8 89°; C5-C7-S8-H29 60°; hydrogen bond O22-H···N10 1.81 Å", "relative_energy_kj_per_mol": 0.46}
{"conformer": "3", "shape": "C1-S2-C3-N4 -65°; S2-C3-N4-C5 -68°; C3-N4-C5-O6 -8°; N4-C5-C7-S8 -24°; C5-C7-S8-H29 -69°", "relative_energy_kj_per_mol": 5.40}
{"conformer": "4", "shape": "C1-S2-C3-N4 -41°; S2-C3-N4-C5 -61°; C3-N4-C5-O6 -10°; N4-C5-C7-S8 -25°; C5-C7-S8-H29 -72°", "relative_energy_kj_per_mol": 21.05}

### CS[C@]1(NC(=O)CS)CN([C@H](N)S(N)(=O)=O)C[C@@H]1OB(O)O

{"conformer": "1", "shape": "C1-S2-C3-N4 -65°; S2-C3-N4-C5 -66°; C3-N4-C5-O6 -11°; N4-C5-C7-S8 7°; C5-C7-S8-H29 74°; hydrogen bond N12-H···O15 2.27 Å; hydrogen bond N14-H···O21 2.07 Å; hydrogen bond O22-H···O16 2.04 Å", "relative_energy_kj_per_mol": 0.00}
{"conformer": "2", "shape": "C1-S2-C3-N4 36°; S2-C3-N4-C5 64°; C3-N4-C5-O6 -5°; N4-C5-C7-S8 85°; C5-C7-S8-H29 -72°; hydrogen bond O21-H···O6 1.86 Å", "relative_energy_kj_per_mol": 1.98}
{"conformer": "3", "shape": "C1-S2-C3-N4 78°; S2-C3-N4-C5 178°; C3-N4-C5-O6 3°; N4-C5-C7-S8 -107°; C5-C7-S8-H29 -54°", "relative_energy_kj_per_mol": 14.75}
{"conformer": "4", "shape": "C1-S2-C3-N4 -48°; S2-C3-N4-C5 -70°; C3-N4-C5-O6 -12°; N4-C5-C7-S8 166°; C5-C7-S8-H29 -175°", "relative_energy_kj_per_mol": 28.40}

### CS[C@]1(NC(=O)CS)CN([C@@H](N)S(N)(=O)=O)C[C@H]1OB(O)O

{"conformer": "1", "shape": "C1-S2-C3-N4 -56°; S2-C3-N4-C5 -162°; C3-N4-C5-O6 15°; N4-C5-C7-S8 129°; C5-C7-S8-H29 49°; hydrogen bond N14-H···O6 1.96 Å", "relative_energy_kj_per_mol": 0.00}
{"conformer": "2", "shape": "C1-S2-C3-N4 60°; S2-C3-N4-C5 -94°; C3-N4-C5-O6 -2°; N4-C5-C7-S8 19°; C5-C7-S8-H29 65°; hydrogen bond N4-H···O21 2.30 Å", "relative_energy_kj_per_mol": 4.39}
{"conformer": "3", "shape": "C1-S2-C3-N4 -52°; S2-C3-N4-C5 -67°; C3-N4-C5-O6 -10°; N4-C5-C7-S8 -89°; C5-C7-S8-H29 -55°", "relative_energy_kj_per_mol": 8.05}
{"conformer": "4", "shape": "C1-S2-C3-N4 -74°; S2-C3-N4-C5 -175°; C3-N4-C5-O6 1°; N4-C5-C7-S8 15°; C5-C7-S8-H29 72°", "relative_energy_kj_per_mol": 24.72}
{"conformer": "5", "shape": "C1-S2-C3-N4 -55°; S2-C3-N4-C5 91°; C3-N4-C5-O6 -9°; N4-C5-C7-S8 -95°; C5-C7-S8-H29 62°; hydrogen bond O21-H···O6 1.87 Å", "relative_energy_kj_per_mol": 26.64}

### CS[C@]1(NC(=O)CS)CN([C@@H](N)S(N)(=O)=O)C[C@@H]1OB(O)O

{"conformer": "1", "shape": "C1-S2-C3-N4 54°; S2-C3-N4-C5 68°; C3-N4-C5-O6 -9°; N4-C5-C7-S8 -55°; C5-C7-S8-H29 -58°; hydrogen bond O22-H···O6 1.86 Å", "relative_energy_kj_per_mol": 0.00}
{"conformer": "2", "shape": "C1-S2-C3-N4 72°; S2-C3-N4-C5 167°; C3-N4-C5-O6 8°; N4-C5-C7-S8 32°; C5-C7-S8-H29 63°; hydrogen bond O22-H···O6 2.24 Å", "relative_energy_kj_per_mol": 4.51}
{"conformer": "3", "shape": "C1-S2-C3-N4 68°; S2-C3-N4-C5 -177°; C3-N4-C5-O6 16°; N4-C5-C7-S8 97°; C5-C7-S8-H29 59°; hydrogen bond N14-H···O6 2.01 Å", "relative_energy_kj_per_mol": 10.71}
{"conformer": "4", "shape": "C1-S2-C3-N4 -54°; S2-C3-N4-C5 -72°; C3-N4-C5-O6 -10°; N4-C5-C7-S8 -25°; C5-C7-S8-H29 -71°", "relative_energy_kj_per_mol": 31.44}
{"conformer": "5", "shape": "C1-S2-C3-N4 -51°; S2-C3-N4-C5 -71°; C3-N4-C5-O6 -9°; N4-C5-C7-S8 -25°; C5-C7-S8-H29 -71°", "relative_energy_kj_per_mol": 47.84}

### CS[C@]1(NC(=O)O)CC[C@](Br)([C@H](O)CN)C1

{"conformer": "1", "shape": "C1-S2-C3-N4 57°; S2-C3-N4-C5 -88°; C3-N4-C5-O6 -9°; N4-C5-O7-H21 178°; C9-C10-C12-O13 -55°; hydrogen bond O13-H···N15 2.08 Å", "relative_energy_kj_per_mol": 0.00}
{"conformer": "2", "shape": "C1-S2-C3-N4 -76°; S2-C3-N4-C5 -175°; C3-N4-C5-O6 -8°; N4-C5-O7-H21 179°; C9-C10-C12-O13 -170°; hydrogen bond O13-H···N15 2.14 Å", "relative_energy_kj_per_mol": 5.05}
{"conformer": "3", "shape": "C1-S2-C3-N4 64°; S2-C3-N4-C5 -89°; C3-N4-C5-O6 -11°; N4-C5-O7-H21 178°; C9-C10-C12-O13 -177°", "relative_energy_kj_per_mol": 5.84}
{"conformer": "4", "shape": "C1-S2-C3-N4 176°; S2-C3-N4-C5 -74°; C3-N4-C5-O6 -13°; N4-C5-O7-H21 178°; C9-C10-C12-O13 -56°; hydrogen bond O13-H···N15 2.07 Å", "relative_energy_kj_per_mol": 6.51}
{"conformer": "5", "shape": "C1-S2-C3-N4 50°; S2-C3-N4-C5 58°; C3-N4-C5-O6 -161°; N4-C5-O7-H21 -180°; C9-C10-C12-O13 -56°; hydrogen bond O13-H···N15 2.07 Å", "relative_energy_kj_per_mol": 6.90}